# Calculated electron affinities of radicals (gas phase, 298.15 K, ±0.5 kcal/mol)

radical: anion, electron affinity (kcal/mol)
- [NH]Nc1ccco1: [NH-]Nc1ccco1, 13.5
- [NH]Nc1ccccn1: [NH-]Nc1ccccn1, 16.7
- [NH]Nc1ccn[nH]1: [NH-]Nc1ccn[nH]1, 20.8
- N[N]c1ccco1: N[N-]c1ccco1, 20.9
- [NH]Nc1cccnn1: [NH-]Nc1cccnn1, 22.0
- [NH]Nc1ccnn1C(=O)OC1CCC(C(=O)O)C1: [NH-]Nc1ccnn1C(=O)OC1CCC(C(=O)O)C1, 26.2
- [NH]Nc1ccncn1: [NH-]Nc1ccncn1, 27.1
- N[N]c1ccn[nH]1: N[N-]c1ccn[nH]1, 27.2
- N[N]c1ccccn1: N[N-]c1ccccn1, 30.4
- [NH]Nc1ccnc(CCO)n1: [NH-]Nc1ccnc(CCO)n1, 32.5
- N[N]c1cccnn1: N[N-]c1cccnn1, 35.8
- N[N]c1ccnn1C(=O)OC1CCC(C(=O)O)C1: N[N-]c1ccnn1C(=O)OC1CCC(C(=O)O)C1, 37.3
- N[N]c1ccccc1NC(=O)c1ccccc1: N[N-]c1ccccc1NC(=O)c1ccccc1, 37.8
- N[N]c1ccncn1: N[N-]c1ccncn1, 42.2
- NNc1ccnc(CC[O])n1: NNc1ccnc(CC[O-])n1, 47.9
- N[N]c1ccnc(CCO)n1: N[N-]c1ccnc(CCO)n1, 48.7
- NNc1ccnn1C(=O)OC1CC[C](C(=O)O)C1: NNc1ccnn1C(=O)OC1CC[C-](C(=O)O)C1, 49.7
- NNC1=CC=N[N]1: NNc1ccn[n-]1, 55.4
- NNc1ccccc1[N]C(=O)c1ccccc1: NNc1ccccc1[N-]C(=O)c1ccccc1, 63.5
- NNc1ccnn1C(=O)OC1CCC(C([O])=O)C1: NNc1ccnn1C(=O)OC1CCC(C(=O)[O-])C1, 84.3